**Computed enthalpies of isomers of C8H17N (isolated molecules, 298.15 K, ±1.7 kJ/mol)**

| isomer | enthalpy above the lowest of these (kJ/mol) |
| --- | --- |
| NCCCCC1CCC1 | 0.0 |
| C=C(C)CCCN(C)C | 10.8 |
| C=CCCCCN(C)C | 25.6 |
| CN(C)CCCC1CC1 | 49.5 |